# Calculated reaction thermochemistry (gas phase, 298.15 K, ±3 kJ/mol)

reaction	type	ΔH (kJ/mol)
C=CN1CCC(C=O)CC1 + bromine, BrBr = O=CC1CCN(C(Br)CBr)CC1	addition of bromine to the C=C bond	-127.3